Computed geometry (isolated molecules, Å, at the energy minimum)

15
C6H7NO
C 0.358 -1.996 1.163
N 2.857 -1.234 1.015
H -2.155 0.813 -0.717
C -0.185 0.124 -0.093
H -1.619 -1.276 0.533
H 0.877 0.351 -0.101
C 1.760 -1.589 1.093
H 0.092 -2.125 2.214
C -0.569 -1.012 0.503
H -1.477 2.850 -1.775
C -0.746 2.199 -1.321
C -1.101 1.053 -0.722
O 0.503 2.705 -1.450
H 1.141 2.115 -1.039
H 0.265 -2.979 0.697

Structure: N#CC/C=C/C=C\O